## Electron affinities of radicals, computed (isolated molecules, 298.15 K, machine-learned potential, ±2 kJ/mol)

radical: anion, electron affinity (kJ/mol)
C=CCC([O])(OC)N(C)C: C=CCC([O-])(OC)N(C)C, 255.5
C=CCC([O])(OC)OC: C=CCC([O-])(OC)OC, 300.7
C=CCC([O])(OC)c1ccc([N+](=O)[O-])cc1: C=CCC([O-])(OC)c1ccc([N+](=O)[O-])cc1, 318.2